## Conformers, calculated (gas phase, atoms numbered as in the SMILES, hydrogens last, machine-learned potential, ±0.4 kJ/mol)

### CSCCc1cccc(NC(C)=O)c1

conformer: shape | energy above the lowest (kJ/mol)
- 1: C1-S2-C3-C4 91°; S2-C3-C4-C5 -62°; C3-C4-C5-C6 -78°; C8-C9-N10-C11 -5°; C9-N10-C11-C12 -177° | 0.0
- 2: C1-S2-C3-C4 -71°; S2-C3-C4-C5 -180°; C3-C4-C5-C6 95°; C8-C9-N10-C11 -176°; C9-N10-C11-C12 178° | 1.3
- 3: C1-S2-C3-C4 -71°; S2-C3-C4-C5 -178°; C3-C4-C5-C6 94°; C8-C9-N10-C11 177°; C9-N10-C11-C12 -177° | 1.4
- 4: C1-S2-C3-C4 72°; S2-C3-C4-C5 -179°; C3-C4-C5-C6 90°; C8-C9-N10-C11 -179°; C9-N10-C11-C12 -178° | 2.9
- 5: C1-S2-C3-C4 71°; S2-C3-C4-C5 178°; C3-C4-C5-C6 89°; C8-C9-N10-C11 2°; C9-N10-C11-C12 178° | 3.4

### O=C(O)/C=C\C(=O)CC1CCC1

- 1: O1-C2-O3-H13 180°; O1-C2-C4-C5 -178°; C4-C5-C6-O7 -2°; C5-C6-C8-C9 -177°; C6-C8-C9-C10 71°; hydrogen bond O3-H···O7 1.63 Å | 0.0
- 2: O1-C2-O3-H13 -180°; O1-C2-C4-C5 179°; C4-C5-C6-O7 2°; C5-C6-C8-C9 -75°; C6-C8-C9-C10 -172°; hydrogen bond O3-H···O7 1.62 Å | 1.6
- 3: O1-C2-O3-H13 -179°; O1-C2-C4-C5 177°; C4-C5-C6-O7 4°; C5-C6-C8-C9 175°; C6-C8-C9-C10 -74°; hydrogen bond O3-H···O7 1.63 Å | 3.3
- 4: O1-C2-O3-H13 -1°; O1-C2-C4-C5 2°; C4-C5-C6-O7 103°; C5-C6-C8-C9 173°; C6-C8-C9-C10 -72° | 4.0

### COC(=O)OCCc1nc(NC[C@@H]([C@@H](C)O)S(C)(=O)=O)ns1

- 1: C1-O2-C3-O4 -1°; O2-C3-O5-C6 -178°; C3-O5-C6-C7 75°; O5-C6-C7-C8 52°; C6-C7-C8-N9 45°; hydrogen bond N11-H···O20 2.30 Å; hydrogen bond O16-H···O19 2.06 Å | 0.0
- 2: C1-O2-C3-O4 0°; O2-C3-O5-C6 180°; C3-O5-C6-C7 79°; O5-C6-C7-C8 175°; C6-C7-C8-N9 -65°; hydrogen bond O16-H···O20 2.05 Å | 10.3
- 3: C1-O2-C3-O4 0°; O2-C3-O5-C6 -180°; C3-O5-C6-C7 81°; O5-C6-C7-C8 179°; C6-C7-C8-N9 -140°; hydrogen bond O16-H···O19 1.99 Å | 11.6
- 4: C1-O2-C3-O4 -173°; O2-C3-O5-C6 -173°; C3-O5-C6-C7 148°; O5-C6-C7-C8 -60°; C6-C7-C8-N9 -34°; hydrogen bond O16-H···O19 1.97 Å | 12.0
- 5: C1-O2-C3-O4 0°; O2-C3-O5-C6 -180°; C3-O5-C6-C7 -80°; O5-C6-C7-C8 -174°; C6-C7-C8-N9 52°; hydrogen bond N11-H···O16 2.27 Å | 14.0

### O/N=C(/COC(F)(F)F)C1CCC1

- 1: H14-O1-N2-C3 178°; N2-C3-C4-O5 -116°; C3-C4-O5-C6 -170°; C4-O5-C6-F7 -178°; N2-C3-C10-C11 88° | 0.0
- 2: H14-O1-N2-C3 -179°; N2-C3-C4-O5 -121°; C3-C4-O5-C6 -165°; C4-O5-C6-F7 63°; N2-C3-C10-C11 -68° | 0.3
- 3: H14-O1-N2-C3 -180°; N2-C3-C4-O5 121°; C3-C4-O5-C6 -87°; C4-O5-C6-F7 -178°; N2-C3-C10-C11 -84° | 2.4
- 4: H14-O1-N2-C3 180°; N2-C3-C4-O5 123°; C3-C4-O5-C6 175°; C4-O5-C6-F7 180°; N2-C3-C10-C11 54° | 6.4
- 5: H14-O1-N2-C3 179°; N2-C3-C4-O5 131°; C3-C4-O5-C6 -76°; C4-O5-C6-F7 -56°; N2-C3-C10-C11 -54° | 6.8

### COC(=O)CN(C)C(=O)CS(C)(=O)=O

- 1: C1-O2-C3-O4 7°; O2-C3-C5-N6 -176°; C3-C5-N6-C7 72°; C5-N6-C8-O9 161°; N6-C8-C10-S11 89° | 0.0
- 2: C1-O2-C3-O4 -1°; O2-C3-C5-N6 165°; C3-C5-N6-C7 -88°; C5-N6-C8-O9 179°; N6-C8-C10-S11 90° | 2.9
- 3: C1-O2-C3-O4 0°; O2-C3-C5-N6 -5°; C3-C5-N6-C7 -82°; C5-N6-C8-O9 6°; N6-C8-C10-S11 91° | 5.8
- 4: C1-O2-C3-O4 -2°; O2-C3-C5-N6 -3°; C3-C5-N6-C7 86°; C5-N6-C8-O9 -7°; N6-C8-C10-S11 91° | 8.4
- 5: C1-O2-C3-O4 0°; O2-C3-C5-N6 -25°; C3-C5-N6-C7 -83°; C5-N6-C8-O9 -179°; N6-C8-C10-S11 90° | 8.6